## Enthalpies of isomers (computed, isolated molecules, 298.15 K)

### C6H12OSi (±0.4 kcal/mol)

{"isomer": "C[C@H]1CC[C@@H]([SiH3])C1=O", "relative_enthalpy_kcal_per_mol": 0.0}
{"isomer": "O=C(C[SiH3])C1CCC1", "relative_enthalpy_kcal_per_mol": 21.3}
{"isomer": "CC(=O)C[C@H]1C[C@@H]1[SiH3]", "relative_enthalpy_kcal_per_mol": 22.5}
{"isomer": "C=C(C)/C=C/[C@H](O)[SiH3]", "relative_enthalpy_kcal_per_mol": 31.9}
{"isomer": "C=CC[C@H](O)/C=C/[SiH3]", "relative_enthalpy_kcal_per_mol": 33.2}
{"isomer": "C=C([SiH3])CO/C=C\\C", "relative_enthalpy_kcal_per_mol": 41.0}
{"isomer": "CO/C=C/[C@H]1C[C@@H]1[SiH3]", "relative_enthalpy_kcal_per_mol": 47.8}
{"isomer": "COCC=C=CC[SiH3]", "relative_enthalpy_kcal_per_mol": 56.1}

### C10H10O2 (±0.2 kcal/mol)

{"isomer": "C=C[C@H]1O[C@H]1Oc1ccccc1", "relative_enthalpy_kcal_per_mol": 0.0}
{"isomer": "C=C[C@H]1O[C@@H]1Oc1ccccc1", "relative_enthalpy_kcal_per_mol": 0.0}

### C8H14O2 (±0.2 kcal/mol)

{"isomer": "C1CC[C@H]2CO[C@@H]2COC1", "relative_enthalpy_kcal_per_mol": 0.0}
{"isomer": "C1CC[C@H]2CO[C@H]2COC1", "relative_enthalpy_kcal_per_mol": 1.5}

### C6H9NO5 (±0.5 kcal/mol)

{"isomer": "CC(=O)OCOC(=O)[C@H](N)C=O", "relative_enthalpy_kcal_per_mol": 0.0}
{"isomer": "CC(=O)CCOC(=O)C[N+](=O)[O-]", "relative_enthalpy_kcal_per_mol": 61.4}
{"isomer": "O=C(/C=C/[C@H](O)CCO)[N+](=O)[O-]", "relative_enthalpy_kcal_per_mol": 86.0}

### C14H16O4 (±0.3 kcal/mol)

{"isomer": "C=CO[C@H](/C=C\\OC(C)=O)c1ccc(OC)cc1", "relative_enthalpy_kcal_per_mol": 0.0}
{"isomer": "C=CO[C@H](/C=C/OC(C)=O)c1ccc(OC)cc1", "relative_enthalpy_kcal_per_mol": 0.2}

### C13H15N3O2S (±0.3 kcal/mol)

{"isomer": "C#C[C@H]1C[C@H](/C=N/c2[nH]ccc2OC)[C@@H](C(N)=O)S1", "relative_enthalpy_kcal_per_mol": 0.0}
{"isomer": "C#C[C@H]1C[C@H](/C=N/c2[nH]ccc2OC)[C@H](C(N)=O)S1", "relative_enthalpy_kcal_per_mol": 1.9}
{"isomer": "C#C[C@H]1C[C@@H](/C=N/c2[nH]ccc2OC)[C@H](C(N)=O)S1", "relative_enthalpy_kcal_per_mol": 2.5}
{"isomer": "C#C[C@H]1C[C@H](/C=N\\c2[nH]ccc2OC)[C@@H](C(N)=O)S1", "relative_enthalpy_kcal_per_mol": 4.3}

### C7H6F3NO3 (±0.2 kcal/mol)

{"isomer": "C=C/C=C(\\C(N)=O)C(=O)OC(F)(F)F", "relative_enthalpy_kcal_per_mol": 0.0}
{"isomer": "C=C/C=C(/C(N)=O)C(=O)OC(F)(F)F", "relative_enthalpy_kcal_per_mol": 0.9}

### C7H9NOS (±0.5 kcal/mol)

{"isomer": "CC(=O)Cc1ccc(N)s1", "relative_enthalpy_kcal_per_mol": 0.0}
{"isomer": "CN(C)c1ccc(C=O)s1", "relative_enthalpy_kcal_per_mol": 11.6}